**Computed bonds broken and formed (isolated molecules, 298.15 K, bond dissociation enthalpies in kcal/mol, ±0.6 kcal/mol)**

COCN(C=O)C[Si](C)(C)C + hydrogen peroxide (OO) → C[Si](C)(C)CN(C=O)CO + methyl hydroperoxide (COO)
Broken: C-O in COCN(C=O)C[Si](C)(C)C 81.8, O-O in hydrogen peroxide (OO) 50.1
Formed: C-O in C[Si](C)(C)CN(C=O)CO 91.3, O-O in methyl hydroperoxide (COO) 44.1
ΔH = 131.9 - 135.4 = -3.5 kcal/mol